Calculated heats of reaction (gas phase, 298.15 K, from a machine-learned potential, ±3 kJ/mol)

| reaction | type | heat of reaction (kJ/mol) | Gibbs energy of reaction (kJ/mol) |
| --- | --- | --- | --- |
| CC(=O)Oc1cnccc1[N+](=O)[O-] + 3 hydrogen ([H][H]) → CC(=O)Oc1cnccc1N + 2 water (O) | reduction of the nitro group with hydrogen | -496.5 | -482.9 |
| CC(=O)c1ccncc1-c1ccccc1 + nitric acid (O[N+](=O)[O-]) → CC(=O)c1cc([N+](=O)[O-])ncc1-c1ccccc1 + water (O) | nitration of the aromatic ring with nitric acid | -116.4 | -110.8 |
| CC(=O)c1ccncc1C + chlorine (ClCl) → Cc1cnccc1C(=O)CCl + hydrogen chloride (Cl) | chlorination of a saturated carbon | -100.6 | -98.3 |
| CC(=O)c1ccncc1C(C)=O + chlorine (ClCl) → CC(=O)c1cnccc1C(=O)CCl + hydrogen chloride (Cl) | chlorination of a saturated carbon | -108.5 | -104.1 |